Computed geometry (isolated molecules, Å, at the energy minimum)

**CC(=O)Nc1cccc(CN)c1, C9H12N2O**

24
C9H12N2O
C 0.0422 0.5368 0.3921
C 0.3709 1.1870 2.7879
C -0.5008 1.9272 -1.4818
H 1.8473 0.6609 4.2247
H -0.3659 -3.6486 -2.6682
O 0.1601 2.3783 2.6741
H 0.5003 -0.4844 4.1802
H 0.2898 1.1244 4.9068
N -0.5023 -2.8516 -2.0621
C 0.0861 -0.5689 -0.4592
H -1.4919 -2.8033 -1.8564
C -0.0742 -1.6273 -2.7356
H 0.5000 -0.6648 1.9813
C -0.1611 -0.4332 -1.8188
H -0.7365 2.9041 -1.8802
H -0.6396 -1.4037 -3.6463
H 0.9659 -1.7683 -3.0366
N 0.3048 0.2936 1.7525
C -0.2522 1.8007 -0.1192
C 0.7683 0.5679 4.1076
C -0.4617 0.8282 -2.3293
H 0.3074 -1.5536 -0.0665
H -0.2895 2.6517 0.5380
H -0.6673 0.9467 -3.3850

Rotational constants (GHz): 1.876, 0.500, 0.400

**CC(=O)Nc1cccc(COC(C)=O)c1, C11H13NO3**

28
C11H13NO3
C -2.3797 -0.8722 2.0929
C 1.2726 1.7133 -0.9727
H 1.6769 2.0851 -1.8981
H 1.2375 -1.5693 -1.5103
C 0.9207 2.5778 0.0594
C 0.3992 2.1003 1.2534
O 2.1894 0.6702 -3.4940
H 2.3874 -2.5380 -3.1944
C -3.8704 -0.7232 2.0442
C 0.5719 -0.1422 0.4064
H -4.1231 0.0863 1.3619
H -4.2526 -0.4591 3.0271
H -4.3147 -1.6490 1.6980
C 0.2209 0.7287 1.4299
C 1.9231 -0.4211 -3.0309
H 0.1307 2.7845 2.0471
H 0.4154 -1.2052 0.5429
H 1.1549 -1.9431 -4.3128
O -1.7598 -1.8191 1.6774
C -0.3660 0.2024 2.7062
C 1.0955 0.3409 -0.7948
H -0.1235 0.8565 3.5389
N 1.4199 -0.6163 -1.7715
C 2.0959 -1.6972 -3.8214
O -1.8102 0.2051 2.6617
H 1.0622 3.6405 -0.0786
H 2.8494 -1.5288 -4.5832
H -0.0234 -0.8079 2.9153

Rotational constants (GHz): 1.040, 0.307, 0.257

**CC(=O)Nc1cccc(Cc2ccncc2)c1, C14H14N2O**

31
C14H14N2O
C 0.9795 0.5587 1.6584
H 0.1386 1.5604 3.3647
H -4.3286 0.1302 -3.7222
H -1.5821 2.5789 -0.4217
H 3.6751 -0.9933 4.0959
C -2.3732 0.5843 -2.9555
H 4.4652 -2.0879 2.9399
C -0.0685 0.9385 -1.9692
O 2.8576 -1.5945 1.0102
H -2.3720 -3.1176 -2.1569
H 0.8546 0.4775 -2.3208
C -1.2400 0.0654 -2.3405
C -0.8107 2.1686 1.5398
C 2.7387 -1.1554 2.1370
N -3.4500 -1.5650 -2.9655
H 1.6179 -0.2686 -0.2109
N 1.8872 -0.1366 2.4760
H -0.1674 1.9030 -2.4680
C -3.4397 -0.2609 -3.2435
H -0.3929 -1.7595 -1.5628
C -0.8618 2.0190 0.1600
H -1.4857 2.8500 2.0377
H 1.8679 0.1175 3.4476
C -1.2428 -1.2964 -2.0468
H -2.4306 1.6337 -3.2131
C 0.0127 1.1405 -0.4751
C -2.3550 -2.0577 -2.3759
C 3.5111 -1.7221 3.3046
C 0.1028 1.4424 2.2890
C 0.9356 0.4114 0.2713
H 2.9565 -2.5647 3.7163

Rotational constants (GHz): 0.870, 0.243, 0.209

**CC(=O)OCc1cccc(-c2ccncc2)c1, C14H13NO2**

30
C14H13NO2
H -2.2970 0.3709 -0.1279
C 0.7594 -1.5912 1.5594
C -3.9043 -0.9448 0.4026
C 1.3882 4.2511 -0.9735
H 1.4867 0.6562 -2.6084
C 0.3224 -0.4155 -0.4913
O 2.2867 2.1261 -1.3894
H 2.8001 -1.6024 2.2138
C 1.6707 -0.0904 -0.6040
N -4.3292 -2.1054 0.9096
H 3.6135 -0.2756 0.2898
H -1.3142 -3.4577 1.5469
H 0.5032 4.8476 -1.1623
H 0.4058 -2.1548 2.4119
C -1.5849 -1.4927 0.6962
C 2.1074 -1.2718 1.4529
C -0.1483 -1.1665 0.5869
C 1.1504 2.8466 -1.4382
O 0.0917 2.4014 -1.8027
C -3.3845 -2.9611 1.3079
C -2.0221 -2.7070 1.2243
H 1.6031 4.2389 0.0936
H 2.2513 4.6740 -1.4812
H 3.1634 0.4442 -2.0488
H -3.7364 -3.9024 1.7102
C -2.5665 -0.5954 0.2754
H -4.6759 -0.2549 0.0859
H -0.3626 -0.0787 -1.2568
C 2.5637 -0.5244 0.3744
C 2.1583 0.7359 -1.7572

Rotational constants (GHz): 0.829, 0.266, 0.214

**CC(=O)OCc1cccc(CN)c1, C10H13NO2**

26
C10H13NO2
H 2.7249 4.1193 0.3997
H 2.3682 1.6346 -2.0114
H -0.8315 -1.1411 -2.6870
H -2.7057 -1.1242 -1.1231
C -2.0537 -0.8772 -0.2899
C -0.3173 -0.4391 -2.0432
N 2.1911 3.5148 -0.2098
H 2.6044 1.8446 0.9381
H 1.0683 2.5777 1.3701
O -1.7401 -2.1554 0.3072
O -1.4494 -1.1345 2.2935
C -0.1522 0.7348 0.0494
C 1.7236 2.3409 0.5254
H -0.9245 -3.4782 3.1756
H -0.5418 0.9310 1.0404
C 1.0007 1.3819 -0.3857
C 1.4855 1.1151 -1.6666
H -1.8410 -4.2136 1.8324
H -0.1437 -3.8162 1.6138
H -2.5914 -0.2739 0.4372
C -1.0646 -3.5015 2.1010
H 1.4005 4.0521 -0.5417
C -1.4321 -2.1312 1.6164
C -0.8167 -0.1783 -0.7699
C 0.8296 0.2083 -2.4897
H 1.2087 0.0095 -3.4824

Rotational constants (GHz): 1.415, 0.437, 0.369